Reaction energies (calculated, gas phase, 298.15 K, from a machine-learned potential, ±3 kJ/mol)

| reaction | ΔH (kJ/mol) | Gibbs energy of reaction (kJ/mol) |
| --- | --- | --- |
| N#CC(O)CCCCCC(N)=O = NC(=O)CCCCCC=O + C#N (hydrogen cyanide) | 53 | 7 |
| N (ammonia) + O=CCCCCCC(=O)O = NC(=O)CCCCCC=O + O (water) | -12 | -10 |
| CC(N)=O (acetamide) + CCCCCC=O = NC(=O)CCCCCC=O + C (methane) | -21 | -1 |
| CCCCCCC=O + NC=O (formamide) = NC(=O)CCCCCC=O + C (methane) | -48 | -35 |
| ON=CC(Cl)(CC1CCO1)c1ncns1 + Cl (hydrogen chloride) = ON=CC(CC1CCO1)c1ncns1 + ClCl (chlorine) | 109 | 103 |
| ON=CC(CC1CCO1)c1nc(Cl)ns1 + Cl (hydrogen chloride) = ON=CC(CC1CCO1)c1ncns1 + ClCl (chlorine) | 115 | 109 |
| ONCC(CC1CCO1)c1ncns1 = ON=CC(CC1CCO1)c1ncns1 + [H][H] (hydrogen) | 64 | 26 |
| CC=NO + c1nsc(CCC2CCO2)n1 = ON=CC(CC1CCO1)c1ncns1 + C (methane) | -11 | 0 |